Calculated electron affinities of radicals (gas phase, 298.15 K, ±0.02 eV)

| radical | anion | electron affinity (eV) |
| --- | --- | --- |
| [NH]CC1CCCC1CN | [NH-]CC1CCCC1CN | 1.184 |
| [NH]CC1CCCC1F | [NH-]CC1CCCC1F | 1.084 |